**Geometry and vibrations (calculated, isolated molecules, Å, at the energy minimum)**

CN(C)[C@@H]1C[C@@H](C(N)=O)C(=O)O1, C7H12N2O3

Frequencies (harmonic, cm-1): 47, 59, 90, 116, 193, 229, 245, 254, 276, 315, 361, 419, 423, 485, 507, 529, 586, 608, 629, 682, 721, 789, 800, 853, 927, 969, 987, 1030, 1074, 1094, 1120, 1126, 1146, 1188, 1198, 1214, 1243, 1261, 1295, 1335, 1356, 1382, 1389, 1431, 1445, 1480, 1493, 1505, 1510, 1519, 1532, 1630, 1770, 1809, 2984, 3002, 3060, 3091, 3095, 3100, 3120, 3131, 3136, 3156, 3541, 3698
Zero-point energy: 125.5 kcal/mol
Entropy at 298.15 K (vibrations below 60 cm^-1 counted as 60): 446.3 J/(mol K)
Rotational constants (GHz): 1.910, 0.605, 0.529

24
CN(C)[C@@H]1C[C@@H](C(N)=O)C(=O)O1
C 1.188 -1.733 -0.649
H -0.376 -3.846 -0.877
H 1.630 -2.625 -1.085
H 0.703 2.805 2.191
C -0.123 0.596 1.372
O -0.210 3.501 -0.728
H 1.448 -1.710 0.417
N 0.622 3.402 1.382
H 1.420 1.142 0.054
H -2.008 -0.775 -0.638
H -1.900 -3.008 -0.569
H -1.275 1.360 -1.257
C -0.831 -3.001 -0.365
C -0.440 0.710 -1.003
N -0.248 -1.768 -0.875
C 0.199 2.858 0.219
H 0.464 4.386 1.505
O 0.130 0.867 2.517
O -0.882 -0.448 1.028
H 0.141 0.554 -1.906
C 0.348 1.339 0.132
H 1.630 -0.870 -1.142
H -0.681 -3.121 0.714
C -0.952 -0.616 -0.440

CC[C@@H](C)[C@@H]1C[C@@H]1[C@@H](O)CCCc1nn[nH]n1, C12H22N4O

Frequencies (harmonic, cm-1): 26, 33, 60, 66, 77, 119, 121, 137, 180, 191, 218, 230, 248, 261, 282, 302, 342, 351, 366, 420, 444, 458, 496, 588, 599, 611, 646, 685, 736, 744, 779, 795, 811, 822, 832, 857, 886, 940, 967, 988, 993, 1000, 1014, 1028, 1034, 1055, 1063, 1071, 1083, 1091, 1117, 1136, 1146, 1156, 1163, 1185, 1189, 1192, 1209, 1230, 1256, 1261, 1291, 1293, 1314, 1333, 1341, 1351, 1365, 1382, 1392, 1393, 1406, 1408, 1411, 1412, 1436, 1465, 1476, 1487, 1489, 1492, 1500, 1502, 1503, 1505, 1512, 1517, 1551, 2992, 3009, 3022, 3030, 3033, 3040, 3052, 3069, 3076, 3078, 3092, 3097, 3107, 3110, 3112, 3113, 3133, 3137, 3138, 3228, 3661, 3709
Zero-point energy: 215.8 kcal/mol
Entropy at 298.15 K (vibrations below 60 cm^-1 counted as 60): 558.9 J/(mol K)
Rotational constants (GHz): 0.974, 0.216, 0.208

39
CC[C@@H](C)[C@@H]1C[C@@H]1[C@@H](O)CCCc1nn[nH]n1
H -0.388 -1.575 -2.817
C -0.303 -3.585 -0.977
C -0.906 0.159 0.216
H 2.416 -3.659 -1.247
H -0.542 -3.939 -1.985
H 2.652 -2.015 -1.850
C 0.751 2.914 0.606
H 0.699 4.450 4.769
C -0.631 2.736 -0.039
H 0.754 0.632 -2.829
H -1.668 -0.550 0.560
N 0.495 2.523 4.152
H 1.224 3.808 0.204
C 1.941 -2.838 -1.786
N 0.792 4.213 2.733
C 0.031 -1.258 -1.866
H 0.221 -4.405 -0.481
H -2.446 1.610 -0.001
C -1.589 -3.280 -0.223
H 0.897 -2.047 -0.089
H 1.377 2.056 0.372
H 1.496 0.243 -1.203
C 0.655 -2.399 -1.092
H -2.213 -4.169 -0.137
H 0.244 0.346 1.792
O 0.300 -0.082 0.927
C 0.691 3.058 2.085
H -0.483 2.635 -1.114
C -1.463 1.561 0.473
H -1.203 3.654 0.118
H -2.170 -2.510 -0.730
C -0.681 -0.072 -1.262
H -1.519 0.284 -1.851
H 1.731 -3.180 -2.802
H -1.641 1.667 1.546
N 0.663 3.816 3.990
N 0.509 2.021 2.944
C 0.675 0.102 -1.891
H -1.369 -2.924 0.784

CC[C@@H](C)[C@@H]1C[C@@H]1[C@H](O)CCCc1nn[nH]n1, C12H22N4O

Frequencies (harmonic, cm-1): 27, 31, 36, 52, 64, 92, 108, 134, 163, 188, 220, 223, 253, 268, 278, 294, 317, 324, 358, 379, 446, 483, 529, 553, 575, 609, 653, 681, 718, 743, 761, 791, 799, 829, 849, 868, 883, 955, 964, 994, 996, 1007, 1024, 1027, 1034, 1054, 1056, 1064, 1081, 1088, 1132, 1141, 1148, 1160, 1180, 1183, 1187, 1201, 1209, 1238, 1249, 1260, 1300, 1302, 1313, 1328, 1339, 1349, 1351, 1358, 1373, 1387, 1390, 1412, 1413, 1419, 1442, 1477, 1484, 1488, 1494, 1494, 1504, 1506, 1508, 1514, 1515, 1520, 1542, 2998, 3022, 3029, 3033, 3039, 3039, 3048, 3056, 3076, 3089, 3090, 3104, 3106, 3106, 3112, 3116, 3124, 3142, 3155, 3218, 3660, 3709
Zero-point energy: 215.6 kcal/mol
Entropy at 298.15 K (vibrations below 60 cm^-1 counted as 60): 568.0 J/(mol K)
Rotational constants (GHz): 1.055, 0.191, 0.172

39
CC[C@@H](C)[C@@H]1C[C@@H]1[C@H](O)CCCc1nn[nH]n1
H -2.481 1.471 -0.199
N 1.491 -5.499 -1.281
C -1.435 3.367 2.365
H 1.964 3.016 1.443
C 0.066 -1.369 -2.387
C -0.724 2.123 1.837
H 0.101 3.126 0.077
N 1.269 -3.470 -0.862
C -0.492 2.261 0.351
C -0.413 -0.338 -0.096
H 1.311 3.856 2.850
H -0.233 -0.663 -3.161
H -1.394 1.273 1.997
H -0.842 4.264 2.188
H -2.395 3.503 1.866
H -1.614 3.289 3.438
C 0.569 1.820 2.602
C -0.893 -1.283 -1.194
H -1.883 -0.963 -1.524
C -1.588 1.916 -0.621
H 0.369 1.227 -1.387
H -1.761 2.553 -1.475
H 1.069 -1.083 -2.069
H -0.877 -3.115 -3.255
C -0.333 1.085 -0.574
H 1.753 -6.462 -1.157
H 0.698 -2.754 -3.925
H -1.136 -0.394 0.725
N 1.737 -4.589 -0.367
H 0.318 1.686 3.658
H 0.965 0.870 2.242
H 2.530 2.607 3.053
H 1.025 -1.649 0.170
H -1.018 -2.272 -0.747
O 0.870 -0.719 0.385
C 0.751 -3.764 -2.081
C 1.649 2.889 2.479
C 0.124 -2.765 -2.998
N 0.881 -5.054 -2.367

C=C(Br)O[C@@H](c1cccnn1)[C@@]1(C=O)CCCC[C@@H]1OCC, C16H21BrN2O3

Frequencies (harmonic, cm-1): 16, 29, 50, 66, 70, 77, 86, 96, 104, 129, 151, 176, 190, 213, 228, 238, 246, 253, 278, 299, 308, 332, 356, 373, 379, 402, 437, 458, 480, 523, 561, 568, 605, 635, 664, 678, 713, 728, 761, 774, 808, 823, 826, 832, 848, 875, 896, 916, 944, 962, 969, 978, 1000, 1016, 1024, 1040, 1053, 1065, 1070, 1086, 1106, 1115, 1121, 1140, 1151, 1174, 1178, 1186, 1192, 1194, 1206, 1220, 1254, 1286, 1293, 1310, 1314, 1335, 1340, 1353, 1375, 1380, 1386, 1395, 1401, 1407, 1424, 1435, 1440, 1446, 1472, 1483, 1491, 1494, 1498, 1506, 1511, 1532, 1603, 1628, 1668, 1771, 2973, 2983, 3011, 3016, 3018, 3033, 3048, 3051, 3051, 3053, 3083, 3090, 3101, 3113, 3130, 3134, 3179, 3192, 3202, 3216, 3283
Zero-point energy: 221.5 kcal/mol
Entropy at 298.15 K (vibrations below 60 cm^-1 counted as 60): 645.8 J/(mol K)
Rotational constants (GHz): 0.307, 0.182, 0.131

43
C=C(Br)O[C@@H](c1cccnn1)[C@@]1(C=O)CCCC[C@@H]1OCC
H 2.675 -1.503 1.030
O 1.373 -1.938 -1.052
O 0.456 -2.442 2.061
H -3.452 0.388 -3.595
C 2.278 -0.506 1.211
H -1.169 -2.458 -1.327
C 2.018 -1.343 -3.306
C 0.159 0.875 1.096
Br 2.612 -3.915 -2.311
H 1.556 0.123 -1.198
H 0.610 1.657 0.468
H -3.817 2.736 0.111
H -0.160 0.472 3.167
C -3.314 1.798 0.341
N -1.683 1.040 -2.829
C 0.366 1.219 2.567
H -3.477 1.110 -0.487
C -2.475 -1.201 -2.494
C 1.925 -2.163 -2.261
C 0.855 -0.624 -0.817
H -0.103 2.182 2.771
C -0.437 -0.442 -1.576
H 1.948 1.513 3.999
C 0.005 -1.607 1.316
H -1.385 2.474 -0.352
C -1.355 -1.481 -1.749
H 2.852 0.191 0.591
H -1.675 2.718 1.381
C 2.459 -0.118 2.673
C 1.839 1.242 2.948
H -3.758 1.373 1.239
C -1.838 2.035 0.542
H -3.236 -1.943 -2.685
H 1.602 -0.347 -3.285
C -2.596 0.092 -3.006
N -0.588 0.761 -2.122
H -1.057 -1.626 1.026
H 2.512 -1.684 -4.199
H 1.995 -0.871 3.311
H 2.357 2.010 2.365
C 0.822 -0.466 0.723
H 3.525 -0.111 2.907
O -1.227 0.780 0.805

C=C(Br)O[C@@H](c1cccnn1)[C@@]1(C=O)CCCC[C@H]1OCC, C16H21BrN2O3

Frequencies (harmonic, cm-1): 8, 22, 37, 49, 56, 73, 75, 83, 90, 113, 141, 172, 182, 216, 227, 245, 253, 272, 274, 314, 315, 354, 361, 375, 379, 393, 411, 473, 477, 521, 548, 585, 612, 638, 664, 672, 688, 736, 767, 778, 808, 824, 828, 848, 854, 863, 887, 924, 934, 949, 959, 969, 998, 1017, 1025, 1029, 1047, 1063, 1071, 1083, 1095, 1117, 1122, 1135, 1153, 1167, 1175, 1184, 1186, 1192, 1193, 1218, 1258, 1280, 1290, 1306, 1315, 1339, 1345, 1349, 1369, 1376, 1387, 1396, 1404, 1410, 1415, 1430, 1434, 1449, 1469, 1482, 1488, 1492, 1495, 1507, 1508, 1525, 1602, 1625, 1679, 1778, 2896, 2988, 3001, 3018, 3041, 3042, 3047, 3049, 3049, 3080, 3084, 3095, 3112, 3124, 3128, 3134, 3174, 3193, 3204, 3216, 3286
Zero-point energy: 221.2 kcal/mol
Entropy at 298.15 K (vibrations below 60 cm^-1 counted as 60): 651.3 J/(mol K)
Rotational constants (GHz): 0.264, 0.194, 0.178

43
C=C(Br)O[C@@H](c1cccnn1)[C@@]1(C=O)CCCC[C@H]1OCC
C -1.083 1.653 2.282
O 1.856 -0.785 2.530
H -1.356 3.455 3.426
C -1.106 1.159 0.974
N -1.627 3.223 0.079
C -0.874 0.369 -3.878
H -4.164 -1.313 3.324
H -0.626 -0.602 -4.304
H -1.355 -0.563 -0.242
O 0.264 -0.192 -1.882
C -3.117 -1.110 3.175
H -0.862 0.995 3.111
C -2.567 -1.228 1.972
C 1.471 -0.104 1.613
H 2.326 -3.567 -0.358
H 1.076 1.225 -0.638
H 1.672 0.986 1.608
H -1.840 0.297 -3.381
H 3.239 0.094 -0.352
C 0.675 -0.617 0.423
H -2.494 -0.838 4.014
O -1.241 -1.114 1.760
H 1.153 0.910 -3.393
H 2.954 -2.288 0.660
H 0.150 -2.449 -0.534
C 0.184 0.801 -2.894
H 0.584 -2.630 1.164
Br -3.624 -1.725 0.469
H 2.117 -2.006 -2.261
H -1.834 4.795 1.356
H -0.082 1.757 -2.435
N -1.379 1.923 -0.083
C -1.351 2.991 2.451
C 1.145 0.146 -0.829
C -1.617 3.737 1.304
H 2.899 0.342 -2.054
C 2.586 -0.222 -1.173
C 0.851 -2.126 0.238
H 3.764 -1.964 -1.646
C -0.817 -0.292 0.665
H -0.952 1.093 -4.687
C 2.729 -1.721 -1.403
C 2.276 -2.494 -0.171

C=C(Br)O[C@@H](c1cccnn1)[C@]1(C=O)CCCC[C@H]1OCC, C16H21BrN2O3

Frequencies (harmonic, cm-1): 21, 29, 42, 43, 47, 59, 74, 89, 94, 103, 140, 175, 202, 207, 227, 233, 246, 261, 278, 295, 317, 333, 370, 375, 377, 412, 459, 470, 500, 524, 564, 591, 618, 638, 664, 701, 707, 714, 767, 777, 806, 823, 829, 836, 846, 862, 892, 923, 924, 951, 965, 968, 999, 1014, 1024, 1030, 1046, 1061, 1065, 1070, 1089, 1113, 1126, 1130, 1152, 1175, 1176, 1182, 1190, 1197, 1209, 1230, 1258, 1286, 1291, 1304, 1310, 1337, 1349, 1360, 1369, 1374, 1392, 1396, 1404, 1411, 1425, 1436, 1438, 1443, 1473, 1488, 1492, 1495, 1499, 1508, 1515, 1534, 1605, 1628, 1669, 1773, 2950, 2993, 3010, 3032, 3038, 3040, 3040, 3050, 3061, 3079, 3084, 3087, 3095, 3113, 3131, 3136, 3178, 3194, 3210, 3223, 3282
Zero-point energy: 221.5 kcal/mol
Entropy at 298.15 K (vibrations below 60 cm^-1 counted as 60): 653.8 J/(mol K)
Rotational constants (GHz): 0.245, 0.196, 0.136

43
C=C(Br)O[C@@H](c1cccnn1)[C@]1(C=O)CCCC[C@H]1OCC
O 0.171 -1.096 2.541
H 0.034 3.141 -1.179
H -1.905 -5.629 -0.379
H -2.257 0.092 -1.378
C 2.289 -1.399 -1.891
C -1.586 0.083 0.676
H 0.962 4.020 0.619
Br 4.164 -1.262 -1.772
C -1.836 2.125 -0.771
N -1.335 -2.559 -1.248
C -0.334 2.124 -1.034
C -0.222 -4.487 0.361
H -1.942 -0.926 0.876
H 2.174 2.986 1.386
C 0.373 -3.250 0.289
H 0.617 -2.001 -3.026
C 0.435 1.476 0.112
C 0.660 -0.383 1.698
H -0.184 4.324 2.808
C -0.072 0.062 0.438
H -3.409 0.747 -0.239
H -1.758 0.663 1.584
H 0.182 -5.280 0.971
C 1.132 3.321 1.443
C 1.690 -1.898 -2.971
H -0.087 -0.520 -1.647
C -0.240 -2.304 -0.535
H -2.360 2.554 -1.626
O 1.737 -0.926 -0.755
H 1.503 4.843 2.908
C -1.380 -4.684 -0.389
C 0.849 3.984 2.768
C -2.347 0.717 -0.485
C 0.302 -0.906 -0.706
H 2.291 -2.218 -3.804
H 1.701 -0.032 1.789
H -0.111 1.589 -1.961
H 1.503 1.425 -0.130
N -1.919 -3.754 -1.171
H 1.013 3.283 3.584
H 1.274 -3.010 0.833
H -2.044 2.764 0.090
O 0.271 2.201 1.325